## Conformers, computed (isolated molecules, atoms numbered as in the SMILES, hydrogens last, from a machine-learned potential, ±0.4 kJ/mol)

### CCn1nnc(NC(=O)N[C@@H]2CSC[C@H](B(O)OC)C2)c1F

| conformer | shape | energy above the lowest (kJ/mol) |
| --- | --- | --- |
| 1 | C1-C2-N3-N4 -105°; N5-C6-N7-C8 121°; C6-N7-C8-O9 146°; N7-C8-N10-C11 174°; C8-N10-C11-C12 -76°; N10 on C11 axial; B16 on C15 axial; hydrogen bond N10-H···O18 2.00 Å | 0.00 |
| 2 | C1-C2-N3-N4 -99°; N5-C6-N7-C8 -131°; C6-N7-C8-O9 -13°; N7-C8-N10-C11 176°; C8-N10-C11-C12 -68°; N10 on C11 axial; B16 on C15 axial; hydrogen bond N10-H···O17 1.98 Å | 15.11 |

### C#CCC(=O)/C(=C/C=C)C(F)(F)F

| conformer | shape | energy above the lowest (kJ/mol) |
| --- | --- | --- |
| 1 | C2-C3-C4-O5 -130°; C3-C4-C6-C7 -149°; C6-C7-C8-C9 -179°; C4-C6-C10-F11 128° | 0.00 |
| 2 | C2-C3-C4-O5 2°; C3-C4-C6-C7 164°; C6-C7-C8-C9 -180°; C4-C6-C10-F11 -174° | 1.23 |
| 3 | C2-C3-C4-O5 102°; C3-C4-C6-C7 150°; C6-C7-C8-C9 180°; C4-C6-C10-F11 -166° | 1.56 |

### C#CCC(=O)/C(=C\C=C)C(F)(F)F

| conformer | shape | energy above the lowest (kJ/mol) |
| --- | --- | --- |
| 1 | C2-C3-C4-O5 108°; C3-C4-C6-C7 141°; C6-C7-C8-C9 -179°; C4-C6-C10-F11 72° | 0.00 |
| 2 | C2-C3-C4-O5 -1°; C3-C4-C6-C7 -151°; C6-C7-C8-C9 -180°; C4-C6-C10-F11 171° | 0.93 |
| 3 | C2-C3-C4-O5 95°; C3-C4-C6-C7 -142°; C6-C7-C8-C9 179°; C4-C6-C10-F11 58° | 8.62 |

### c1ccc(C[C@@]23OCN[C@@H]2COS3)nc1

| conformer | shape | energy above the lowest (kJ/mol) |
| --- | --- | --- |
| 1 | C3-C4-C5-C6 90°; C4-C5-C6-O7 -57° | 0.00 |
| 2 | C3-C4-C5-C6 94°; C4-C5-C6-O7 -59° | 0.54 |
| 3 | C3-C4-C5-C6 -100°; C4-C5-C6-O7 -171° | 2.86 |
| 4 | C3-C4-C5-C6 -99°; C4-C5-C6-O7 -171° | 5.90 |

### c1ccc(C[C@@]23OCN[C@H]2COS3)nc1

| conformer | shape | energy above the lowest (kJ/mol) |
| --- | --- | --- |
| 1 | C3-C4-C5-C6 86°; C4-C5-C6-O7 -56° | 0.00 |
| 2 | C3-C4-C5-C6 -87°; C4-C5-C6-O7 -155° | 6.92 |
| 3 | C3-C4-C5-C6 82°; C4-C5-C6-O7 45° | 7.14 |
| 4 | C3-C4-C5-C6 -46°; C4-C5-C6-O7 73° | 14.18 |

### N#CCCSSCB(O)O

| conformer | shape | energy above the lowest (kJ/mol) |
| --- | --- | --- |
| 1 | C2-C3-C4-S5 -65°; C3-C4-S5-S6 116°; C4-S5-S6-C7 -91°; S5-S6-C7-B8 -48°; S6-C7-B8-O9 122°; hydrogen bond O9-H···N1 2.05 Å | 0.00 |
| 2 | C2-C3-C4-S5 178°; C3-C4-S5-S6 -66°; C4-S5-S6-C7 -80°; S5-S6-C7-B8 -65°; S6-C7-B8-O9 50° | 3.83 |
| 3 | C2-C3-C4-S5 -66°; C3-C4-S5-S6 116°; C4-S5-S6-C7 -89°; S5-S6-C7-B8 -51°; S6-C7-B8-O9 134°; hydrogen bond O9-H···N1 2.15 Å | 4.31 |

18
N#CCCSSCB(O)O conformer 1, 0.00 kJ/mol
N -1.9087 -0.6211 -1.0913
C -1.5713 -1.2264 -0.1668
C -1.1245 -1.9696 1.0080
C -0.3572 -1.0871 1.9935
S 1.2083 -0.4464 1.3123
S 0.9553 1.5665 1.2583
C 0.2840 1.9176 -0.3928
B 1.0926 1.2135 -1.5608
O 0.5244 0.3604 -2.4498
O 2.4116 1.5188 -1.6931
H -0.4964 -2.7913 0.6648
H -1.9997 -2.4032 1.4933
H -0.1132 -1.6801 2.8733
H -0.9493 -0.2296 2.3050
H 0.4077 3.0010 -0.4772
H -0.7808 1.6952 -0.4085
H -0.3915 0.1436 -2.2456
H 2.8087 1.0383 -2.4227

18
N#CCCSSCB(O)O conformer 2, 3.83 kJ/mol
N -1.1031 -4.6116 -0.4327
C -0.5597 -3.6631 -0.8087
C 0.0903 -2.4366 -1.2696
C -0.7944 -1.2215 -1.0095
S 0.0051 0.3206 -1.5288
S 1.5779 0.4715 -0.2451
C 0.8414 1.1379 1.2816
B 0.2389 2.5992 1.1612
O -0.6271 2.9880 0.1901
O 0.6036 3.4947 2.1160
H 0.3081 -2.5256 -2.3328
H 1.0375 -2.3204 -0.7429
H -1.0647 -1.1541 0.0428
H -1.7141 -1.2756 -1.5923
H 0.1077 0.4210 1.6543
H 1.6726 1.1348 1.9887
H -0.7982 2.2950 -0.4568
H 0.1785 4.3456 1.9846

18
N#CCCSSCB(O)O conformer 3, 4.31 kJ/mol
N 0.1678 -2.2516 0.5314
C -0.0945 -1.4833 1.3535
C -0.4391 -0.4918 2.3695
C -1.1585 0.7225 1.7790
S -0.1024 1.6983 0.6581
S -1.0090 1.5315 -1.1539
C -0.2743 0.0390 -1.8810
B 1.3194 0.0544 -1.8492
O 2.0447 -1.0160 -1.4542
O 2.0183 1.1435 -2.2693
H 0.4811 -0.1838 2.8651
H -1.0716 -0.9724 3.1167
H -1.4620 1.3773 2.5938
H -2.0449 0.4293 1.2211
H -0.6142 0.0727 -2.9216
H -0.7130 -0.8434 -1.4212
H 1.5072 -1.7094 -1.0606
H 1.4451 1.8831 -2.4772